**Tautomers (computed, isolated molecules, 298.15 K, ±1.9 kJ/mol)**

tautomer A,tautomer B,ΔH (A to B) (kJ/mol),ΔG (A to B) (kJ/mol)
O=C1CCC(CO)CC1Br,OCC1CCC(O)=C(Br)C1,26,25
O=C1CCC(CO)CC1Br,OCC1CC=C(O)C(Br)C1,34,33